Distorted molecules, calculated positions (Å) and forces (meV/Å, ±9). Atoms in the order of the SMILES, hydrogens last

# C[S@](=O)C1=C[C@@H]2CC[C@H]1C2

Energy above the relaxed shape: 535 meV

atom x y z Fx Fy Fz
C1 -1.529 0.990 2.201 -1193 1097 907
S2 -0.727 -0.563 2.346 1048 -652 2224
O3 0.398 -0.392 3.354 -1255 -106 -1134
C4 -0.023 -0.597 0.792 781 -332 -1583
C5 1.290 -0.700 0.535 562 580 -891
C6 1.505 -0.673 -1.018 -3225 776 1742
C7 1.048 0.750 -1.467 590 631 -798
C8 -0.493 0.806 -1.214 1551 -137 2602
C9 -0.744 -0.572 -0.528 -737 -828 -1701
C10 0.212 -1.442 -1.436 1280 -932 3787
H11 -2.230 1.004 1.365 -47 -202 122
H12 -2.073 1.205 3.169 593 -355 -1097
H13 -0.787 1.752 2.035 366 278 46
H14 2.080 -0.581 1.261 -36 -201 110
H15 2.444 -0.989 -1.346 1291 -509 -606
H16 1.260 0.897 -2.558 -77 -114 884
H17 1.590 1.525 -0.908 -201 -135 -265
H18 -0.733 1.621 -0.512 -60 -174 -495
H19 -1.050 0.889 -2.089 -881 196 -1447
H20 -1.812 -0.891 -0.582 798 240 384
H21 0.311 -2.497 -1.101 -407 573 -138
H22 0.039 -1.419 -2.442 -740 306 -2650

# N=C(Cc1ccccc1)OCC(F)F

Energy above the relaxed shape: 368 meV

atom x y z Fx Fy Fz
N1 0.303 -1.263 -0.714 804 -192 1133
C2 -0.496 -0.328 -0.997 244 537 1651
C3 -0.951 0.824 -0.097 326 682 -2338
C4 -0.300 0.827 1.208 -1202 -1060 2473
C5 -0.957 0.163 2.316 1900 601 -8
C6 -0.278 0.129 3.572 -2709 -735 -566
C7 0.930 0.754 3.769 189 187 -348
C8 1.546 1.398 2.727 -756 94 -2000
C9 0.919 1.424 1.434 1182 227 1390
O10 -1.083 -0.241 -2.173 -667 -7 -1002
C11 -0.792 -1.289 -3.078 -1420 -602 -283
C12 0.504 -1.076 -3.744 833 -230 -1106
F13 0.542 0.100 -4.431 -153 -131 333
F14 0.643 -2.066 -4.686 25 150 319
H15 0.667 -1.147 0.260 -506 -126 -1125
H16 -0.693 1.765 -0.669 -377 -884 552
H17 -2.038 0.761 -0.069 -15 115 244
H18 -1.920 -0.334 2.160 420 267 176
H19 -0.823 -0.341 4.417 635 283 -622
H20 1.388 0.761 4.721 317 -105 845
H21 2.490 1.892 2.850 235 119 74
H22 1.437 1.936 0.637 -54 31 -149
H23 -0.810 -2.279 -2.597 190 495 0
H24 -1.580 -1.286 -3.844 208 223 246
H25 1.339 -1.118 -3.066 353 61 108